Bond dissociation enthalpy by substituent (calculated, isolated molecules, 298.15 K, from a machine-learned potential, ±0.6 kcal/mol):

| substituent | molecule | product | bond dissociation enthalpy (kcal/mol) |
| --- | --- | --- | --- |
| ethynyl | C#CCC(C)Cc1ccccc1 | C#C[CH]C(C)Cc1ccccc1 + [H] | 90.2 |
| phenyl | CC(Cc1ccccc1)Cc1ccccc1 | CC([CH]c1ccccc1)Cc1ccccc1 + [H] | 91.2 |
| methylthio | CSCC(C)Cc1ccccc1 | CS[CH]C(C)Cc1ccccc1 + [H] | 92.8 |
| methoxy | COCC(C)Cc1ccccc1 | CO[CH]C(C)Cc1ccccc1 + [H] | 95.7 |
| nitro | CC(Cc1ccccc1)C[N+](=O)[O-] | CC([CH][N+](=O)[O-])Cc1ccccc1 + [H] | 97.1 |
| methyl | CCC(C)Cc1ccccc1 | C[CH]C(C)Cc1ccccc1 + [H] | 98.8 |
| isopropyl | CC(C)CC(C)Cc1ccccc1 | CC(C)[CH]C(C)Cc1ccccc1 + [H] | 99.5 |
| bromo | CC(CBr)Cc1ccccc1 | CC([CH]Br)Cc1ccccc1 + [H] | 99.7 |

| substituent | molecule | product | bond dissociation enthalpy (kcal/mol) |
| --- | --- | --- | --- |
| aminomethyl | CC(=O)c1cc2cccc(CN)c2[nH]1 | CC(=O)c1[c]c2cccc(CN)c2[nH]1 + [H] | 119.4 |
| amino | CC(=O)c1cc2cccc(N)c2[nH]1 | CC(=O)c1[c]c2cccc(N)c2[nH]1 + [H] | 119.6 |
| phenyl | CC(=O)c1cc2cccc(-c3ccccc3)c2[nH]1 | CC(=O)c1[c]c2cccc(-c3ccccc3)c2[nH]1 + [H] | 119.6 |
| vinyl | C=Cc1cccc2cc(C(C)=O)[nH]c12 | C=Cc1cccc2[c]c(C(C)=O)[nH]c12 + [H] | 119.7 |
| bromo | CC(=O)c1cc2cccc(Br)c2[nH]1 | CC(=O)c1[c]c2cccc(Br)c2[nH]1 + [H] | 119.7 |
| methoxycarbonyl | COC(=O)c1cccc2cc(C(C)=O)[nH]c12 | COC(=O)c1cccc2[c]c(C(C)=O)[nH]c12 + [H] | 119.9 |
| cyano | CC(=O)c1cc2cccc(C#N)c2[nH]1 | CC(=O)c1[c]c2cccc(C#N)c2[nH]1 + [H] | 120.1 |
| nitro | CC(=O)c1cc2cccc([N+](=O)[O-])c2[nH]1 | CC(=O)c1[c]c2cccc([N+](=O)[O-])c2[nH]1 + [H] | 120.2 |

| substituent | molecule | product | bond dissociation enthalpy (kcal/mol) |
| --- | --- | --- | --- |
| dimethylamino | COC(=O)c1ccc(N(C)C)[nH]1 | COC(=O)c1[c]cc(N(C)C)[nH]1 + [H] | 119.8 |
| amino | COC(=O)c1ccc(N)[nH]1 | COC(=O)c1[c]cc(N)[nH]1 + [H] | 119.9 |
| benzyl | COC(=O)c1ccc(Cc2ccccc2)[nH]1 | COC(=O)c1[c]cc(Cc2ccccc2)[nH]1 + [H] | 119.9 |
| tert-butyl | COC(=O)c1ccc(C(C)(C)C)[nH]1 | COC(=O)c1[c]cc(C(C)(C)C)[nH]1 + [H] | 119.9 |
| hydroxymethyl | COC(=O)c1ccc(CO)[nH]1 | COC(=O)c1[c]cc(CO)[nH]1 + [H] | 120.1 |
| chloro | COC(=O)c1ccc(Cl)[nH]1 | COC(=O)c1[c]cc(Cl)[nH]1 + [H] | 120.3 |
| carboxy | COC(=O)c1ccc(C(=O)O)[nH]1 | COC(=O)c1[c]cc(C(=O)O)[nH]1 + [H] | 120.4 |
| methylsulfonyl | COC(=O)c1ccc(S(C)(=O)=O)[nH]1 | COC(=O)c1[c]cc(S(C)(=O)=O)[nH]1 + [H] | 120.5 |